**Calculated electron affinities of radicals (gas phase, 298.15 K, ±2 kJ/mol)**

radical: anion | electron affinity (kJ/mol)
C=CN(C)Cc1ccc([NH])cc1: C=CN(C)Cc1ccc([NH-])cc1 | 175.3